# Calculated conformers (isolated molecules, atoms numbered as in the SMILES, hydrogens last, machine-learned potential, ±0.4 kJ/mol)

## CC(C)(C)c1cncc(CCO)n1

conformer: shape | ΔE (kJ/mol)
1: C1-C2-C5-C6 -1°; C8-C9-C10-C11 -143°; C9-C10-C11-O12 -70°; C10-C11-O12-H29 53°; hydrogen bond O12-H···N13 2.03 Å | 0.0
2: C1-C2-C5-C6 1°; C8-C9-C10-C11 -104°; C9-C10-C11-O12 65°; C10-C11-O12-H29 -67° | 8.3
3: C1-C2-C5-C6 3°; C8-C9-C10-C11 -106°; C9-C10-C11-O12 66°; C10-C11-O12-H29 -171° | 9.7
4: C1-C2-C5-C6 0°; C8-C9-C10-C11 -108°; C9-C10-C11-O12 -180°; C10-C11-O12-H29 68° | 11.6
5: C1-C2-C5-C6 179°; C8-C9-C10-C11 -106°; C9-C10-C11-O12 65°; C10-C11-O12-H29 -66° | 11.6

## CC(C)(C)c1cncc2[nH]ncc12

conformer: shape; ΔE (kJ/mol)
1: C1-C2-C5-C6 0°; 0.0
2: C1-C2-C5-C6 -180°; 7.5

## CC(C)(C)c1cnccc1OCc1sncc1S

conformer: shape | ΔE (kJ/mol)
1: C1-C2-C5-C6 0°; C9-C10-O11-C12 -1°; C10-O11-C12-C13 -180°; O11-C12-C13-S14 -2°; C16-C17-S18-H34 85° | 0.0
2: C1-C2-C5-C6 -118°; C9-C10-O11-C12 2°; C10-O11-C12-C13 -178°; O11-C12-C13-S14 -102°; C16-C17-S18-H34 133° | 0.2
3: C1-C2-C5-C6 -119°; C9-C10-O11-C12 0°; C10-O11-C12-C13 179°; O11-C12-C13-S14 104°; C16-C17-S18-H34 48° | 2.0

## CC(C)(C)c1cncnc1C(=O)O

1: C1-C2-C5-C6 -118°; N9-C10-C11-O12 180°; C10-C11-O13-H25 0°; hydrogen bond O13-H···N9 1.84 Å | 0.0
2: C1-C2-C5-C6 -166°; N9-C10-C11-O12 -100°; C10-C11-O13-H25 -175° | 15.7

## CC(C)(C)c1cnn(CCC[C@H]2CC[C@H]3CC[C@H]3C2)n1

1: C1-C2-C5-C6 -122°; N7-N8-C9-C10 67°; N8-C9-C10-C11 51°; C9-C10-C11-C12 59°; C10-C11-C12-C13 58° | 0.0
2: C1-C2-C5-C6 -130°; N7-N8-C9-C10 -142°; N8-C9-C10-C11 75°; C9-C10-C11-C12 -66°; C10-C11-C12-C13 100° | 1.6
3: C1-C2-C5-C6 -121°; N7-N8-C9-C10 -121°; N8-C9-C10-C11 60°; C9-C10-C11-C12 -174°; C10-C11-C12-C13 62° | 2.6
4: C1-C2-C5-C6 -128°; N7-N8-C9-C10 105°; N8-C9-C10-C11 -54°; C9-C10-C11-C12 -58°; C10-C11-C12-C13 172° | 3.6
5: C1-C2-C5-C6 -118°; N7-N8-C9-C10 -113°; N8-C9-C10-C11 59°; C9-C10-C11-C12 -177°; C10-C11-C12-C13 167° | 4.7

## CC(C)(C)c1cnn(CCC[C@H]2CC[C@H]3CC[C@@H]3C2)n1

1: C1-C2-C5-C6 3°; N7-N8-C9-C10 116°; N8-C9-C10-C11 -55°; C9-C10-C11-C12 -176°; C10-C11-C12-C13 -177°; C11 on C12 axial; C16 on C15 equatorial; C17 on C18 equatorial | 0.0
2: C1-C2-C5-C6 -71°; N7-N8-C9-C10 -107°; N8-C9-C10-C11 59°; C9-C10-C11-C12 -175°; C10-C11-C12-C13 174°; C11 on C12 axial; C16 on C15 equatorial; C17 on C18 equatorial | 7.6
3: C1-C2-C5-C6 4°; N7-N8-C9-C10 -85°; N8-C9-C10-C11 -177°; C9-C10-C11-C12 -57°; C10-C11-C12-C13 -176°; C11 on C12 axial; C16 on C15 equatorial; C17 on C18 equatorial | 8.5
4: C1-C2-C5-C6 -33°; N7-N8-C9-C10 -69°; N8-C9-C10-C11 -64°; C9-C10-C11-C12 -68°; C10-C11-C12-C13 105°; C11 on C12 axial; C16 on C15 equatorial; C17 on C18 equatorial | 9.8